Conformers (computed, isolated molecules, atoms numbered as in the SMILES, hydrogens last, ±0.4 kJ/mol)

C=C[C@H](S)O/C=C/O:

conformer: shape | energy above the lowest (kJ/mol)
1: C1-C2-C3-S4 -109°; C2-C3-S4-H13 -51°; C2-C3-O5-C6 -170°; C3-O5-C6-C7 126°; C6-C7-O8-H16 0° | 0.0
2: C1-C2-C3-S4 -108°; C2-C3-S4-H13 -178°; C2-C3-O5-C6 -168°; C3-O5-C6-C7 -128°; C6-C7-O8-H16 -179° | 3.5
3: C1-C2-C3-S4 -109°; C2-C3-S4-H13 -172°; C2-C3-O5-C6 -164°; C3-O5-C6-C7 3°; C6-C7-O8-H16 -3° | 5.4
4: C1-C2-C3-S4 -18°; C2-C3-S4-H13 -51°; C2-C3-O5-C6 -159°; C3-O5-C6-C7 -4°; C6-C7-O8-H16 -1° | 5.7
5: C1-C2-C3-S4 -114°; C2-C3-S4-H13 76°; C2-C3-O5-C6 -165°; C3-O5-C6-C7 130°; C6-C7-O8-H16 0° | 6.4

N#CCc1ccc(-c2ccc(Cl)cc2)s1:

1: C2-C3-C4-C5 -115°; C6-C7-C8-C9 152° | 0.0
2: C2-C3-C4-C5 -112°; C6-C7-C8-C9 28° | 0.4

CN(C)[C@H]1O[C@H](Br)CC[C@@H]1P(C)C:

1: C1-N2-C4-O5 -57°; C9-C10-P11-C12 153°; N2 on C4 equatorial; Br7 on C6 axial; P11 on C10 equatorial | 0.0
2: C1-N2-C4-O5 -59°; C9-C10-P11-C12 -90°; N2 on C4 equatorial; Br7 on C6 axial; P11 on C10 equatorial | 3.3
3: C1-N2-C4-O5 72°; C9-C10-P11-C12 175° | 17.7
4: C1-N2-C4-O5 139°; C9-C10-P11-C12 49°; N2 on C4 equatorial; Br7 on C6 axial; P11 on C10 equatorial | 23.8

CN(C)[C@H]1O[C@@H](Br)CC[C@H]1P(C)C:

1: C1-N2-C4-O5 -39°; C9-C10-P11-C12 -52°; N2 on C4 equatorial; Br7 on C6 equatorial; P11 on C10 axial | 0.0
2: C1-N2-C4-O5 171°; C9-C10-P11-C12 102°; N2 on C4 equatorial; Br7 on C6 equatorial; P11 on C10 axial | 0.6
3: C1-N2-C4-O5 179°; C9-C10-P11-C12 -27°; N2 on C4 equatorial; Br7 on C6 equatorial; P11 on C10 axial | 1.6
4: C1-N2-C4-O5 -41°; C9-C10-P11-C12 43°; N2 on C4 equatorial; Br7 on C6 equatorial; P11 on C10 axial | 8.6

CN(C)[C@H]1O[C@@H](Br)CC[C@@H]1P(C)C:

1: C1-N2-C4-O5 -56°; C9-C10-P11-C12 153°; N2 on C4 equatorial; Br7 on C6 equatorial; P11 on C10 equatorial | 0.0
2: C1-N2-C4-O5 -58°; C9-C10-P11-C12 55° | 3.7
3: C1-N2-C4-O5 -65°; C9-C10-P11-C12 34°; N2 on C4 equatorial; Br7 on C6 equatorial; P11 on C10 equatorial | 5.1
4: C1-N2-C4-O5 68°; C9-C10-P11-C12 167°; N2 on C4 equatorial; Br7 on C6 equatorial; P11 on C10 equatorial | 5.2
5: C1-N2-C4-O5 66°; C9-C10-P11-C12 167° | 10.8

CN(C)c1csc(CO)n1:

1: C1-N2-C4-C5 8°; S6-C7-C8-O9 -164°; C7-C8-O9-H20 -20°; hydrogen bond O9-H···N10 2.12 Å | 0.0
2: C1-N2-C4-C5 -146°; S6-C7-C8-O9 68°; C7-C8-O9-H20 59° | 4.5
3: C1-N2-C4-C5 8°; S6-C7-C8-O9 -18°; C7-C8-O9-H20 162° | 6.3
4: C1-N2-C4-C5 -145°; S6-C7-C8-O9 84°; C7-C8-O9-H20 -58° | 8.4